Calculated isomers (isolated molecules, 298.15 K)

C17H31BrN2OS (±1.3 kJ/mol):

| isomer | ΔH relative to the lowest isomer listed (kJ/mol) |
| --- | --- |
| CC(C)(Br)[C@@H]1S[C@@H](N(CCO)C2CCCCC2)[C@H]2NCC[C@H]21 | 0.0 |
| CC(C)(Br)[C@@H]1S[C@@H](N(CCO)C2CCCCC2)[C@@H]2NCC[C@H]21 | 9.8 |
| CC(C)(Br)[C@@H]1S[C@@H](N(CCO)C2CCCCC2)[C@@H]2NCC[C@@H]21 | 17.2 |
| CC(C)(Br)[C@@H]1S[C@@H](N(CCO)C2CCCCC2)[C@H]2NCC[C@@H]21 | 34.3 |

C14H15F3O (±3 kJ/mol):

| isomer | ΔH relative to the lowest isomer listed (kJ/mol) |
| --- | --- |
| O=C1CC[C@@H](C(F)(F)F)C[C@H]1Cc1ccccc1 | 0.0 |
| O=C1CC[C@@H](Cc2ccccc2)C[C@H]1C(F)(F)F | 14.7 |
| C=C[C@@H]1Cc2ccccc2C[C@@]1(OC)C(F)(F)F | 117.0 |
| Cc1ccc(C#CC(C)(C)C)c(OC(F)(F)F)c1 | 168.6 |

C12H23OP (±3 kJ/mol):

| isomer | ΔH relative to the lowest isomer listed (kJ/mol) |
| --- | --- |
| CO[C@@H]1C[C@H]2CCC[C@@H]2[C@@H](P(C)C)C1 | 0.0 |
| CP(C)[C@@H]1CCCCC[C@@H](/C=C\O)C1 | 47.9 |

C9H17NO (±0.9 kJ/mol):

| isomer | ΔH relative to the lowest isomer listed (kJ/mol) |
| --- | --- |
| CN(C)/C=C/[C@@H]1C[C@@H]1CCO | 0.0 |
| CN(C)/C=C/[C@@H]1C[C@H]1CCO | 1.7 |
| CN(C)/C=C\[C@@H]1C[C@H]1CCO | 2.3 |
| CN(C)/C=C\[C@@H]1C[C@@H]1CCO | 14.6 |